A relaxed molecule, calculated positions (Å). Atoms in no particular order

17
C5H9NO2
C 1.673 -0.229 0.351
H 2.630 0.110 -0.049
C -0.570 0.360 0.124
O 0.732 -2.395 -0.137
H 1.703 -0.004 1.427
H -2.225 1.802 -2.231
C 1.662 -1.737 0.252
O -1.600 0.904 -0.549
C -1.040 -0.262 1.401
H -1.252 -1.316 1.228
H 2.596 -2.221 0.592
N 0.605 0.422 -0.355
H -0.599 2.314 -1.695
C -1.279 1.474 -1.816
H -0.282 -0.191 2.177
H -1.947 0.231 1.737
H -0.808 0.733 -2.457

Bonds of each atom but hydrogen, with their lengths:
C1: H2 1.091, H5 1.100, C7 1.511, N12 1.436
C3: O8 1.345, C9 1.496, N12 1.270
O4: C7 1.204
C7: C1 1.511, O4 1.204, H11 1.106
O8: C3 1.345, C14 1.426
C9: C3 1.496, H10 1.089, H15 1.087, H16 1.086
N12: C1 1.436, C3 1.270
C14: H6 1.084, O8 1.426, H13 1.087, H17 1.087

Double bonds: C3=N12, O4=C7

SMILES: CO/C(C)=N/CC=O

Atoms in the order of the SMILES: C14, O8, C3, C9, N12, C1, C7, O4